Bond lengths and angles, computed (isolated molecules, atoms numbered as in the SMILES, hydrogens last):

**CC(=O)C[C@@H]1NC(=O)[C@@H]1C=O**

bond: length (Å)
C1-C2: 1.504
C2=O3: 1.214
C2-C4: 1.514
C4-C5: 1.511
C5-N6: 1.467
N6-C7: 1.362
C7=O8: 1.201
C7-C9: 1.550
C9-C10: 1.498
C10=O11: 1.208
C9-C5: 1.553
C1-H12: 1.090
C1-H13: 1.085
C1-H14: 1.090
C4-H15: 1.092
C4-H16: 1.091
C5-H17: 1.089
N6-H18: 1.007
C9-H19: 1.092
C10-H20: 1.103

angle: value (degrees)
C1-C2-O3: 122.1
C1-C2-C4: 116.6
O3-C2-C4: 121.3
C2-C4-C5: 111.1
C4-C5-N6: 113.6
C4-C5-C9: 119.4
N6-C5-C9: 86.9
C5-N6-C7: 96.6
N6-C7-O8: 134.2
N6-C7-C9: 90.8
O8-C7-C9: 135.0
C7-C9-C10: 116.1
C7-C9-C5: 85.8
C10-C9-C5: 122.3

**N#CCCO/C=C/C1CCC1**

bond: length (Å)
N1#C2: 1.156
C2-C3: 1.461
C3-C4: 1.520
C4-O5: 1.410
O5-C6: 1.361
C6=C7: 1.335
C7-C8: 1.487
C8-C9: 1.550
C9-C10: 1.543
C10-C11: 1.543
C11-C8: 1.550
C3-H12: 1.089
C3-H13: 1.089
C4-H14: 1.093
C4-H15: 1.093
C6-H16: 1.081
C7-H17: 1.083
C8-H18: 1.092
C9-H19: 1.088
C9-H20: 1.091
C10-H21: 1.089
C10-H22: 1.087
C11-H23: 1.088
C11-H24: 1.091

angle: value (degrees)
N1-C2-C3: 178.4
C2-C3-C4: 110.7
C3-C4-O5: 106.1
C4-O5-C6: 115.8
O5-C6-C7: 127.7
C6-C7-C8: 122.1
C7-C8-C9: 119.1
C7-C8-C11: 119.1
C9-C8-C11: 87.5
C8-C9-C10: 88.4
C9-C10-C11: 88.0
C10-C11-C8: 88.4

**N#CCCO/C=C\C1CCC1**

bond: length (Å)
N1#C2: 1.156
C2-C3: 1.462
C3-C4: 1.527
C4-O5: 1.411
O5-C6: 1.372
C6=C7: 1.332
C7-C8: 1.484
C8-C9: 1.551
C9-C10: 1.544
C10-C11: 1.543
C11-C8: 1.550
C3-H12: 1.090
C3-H13: 1.090
C4-H14: 1.094
C4-H15: 1.087
C6-H16: 1.086
C7-H17: 1.084
C8-H18: 1.089
C9-H19: 1.091
C9-H20: 1.088
C10-H21: 1.089
C10-H22: 1.087
C11-H23: 1.091
C11-H24: 1.088

angle: value (degrees)
N1-C2-C3: 179.1
C2-C3-C4: 111.6
C3-C4-O5: 111.5
C4-O5-C6: 113.4
O5-C6-C7: 122.0
C6-C7-C8: 125.3
C7-C8-C9: 118.5
C7-C8-C11: 118.9
C9-C8-C11: 87.5
C8-C9-C10: 88.2
C9-C10-C11: 88.0
C10-C11-C8: 88.3

**Nc1cccc(Oc2cnc(OC/C=N/O)s2)c1**

bond: length (Å)
N1-C2: 1.395
C2:C3: 1.395
C3:C4: 1.389
C4:C5: 1.388
C5:C6: 1.389
C6-O7: 1.386
O7-C8: 1.354
C8:C9: 1.352
C9:N10: 1.385
N10:C11: 1.291
C11-O12: 1.336
O12-C13: 1.441
C13-C14: 1.490
C14=N15: 1.273
N15-O16: 1.395
C11:S17: 1.734
C6:C18: 1.385
C18:C2: 1.398
S17:C8: 1.750
N1-H19: 1.006
N1-H20: 1.006
C3-H21: 1.082
C4-H22: 1.081
C5-H23: 1.079
C9-H24: 1.078
C13-H25: 1.089
C13-H26: 1.085
C14-H27: 1.085
O16-H28: 0.960
C18-H29: 1.081

angle: value (degrees)
N1-C2-C3: 120.7
N1-C2-C18: 119.7
C3-C2-C18: 119.5
C2-C3-C4: 119.9
C3-C4-C5: 121.2
C4-C5-C6: 118.1
C5-C6-O7: 115.6
C5-C6-C18: 121.9
O7-C6-C18: 122.5
C6-O7-C8: 117.9
O7-C8-C9: 127.4
O7-C8-S17: 121.9
C9-C8-S17: 110.6
C8-C9-N10: 115.5

**S[C@@H]1CCC=C[C@@H]1CCl**

bond: length (Å)
S1-C2: 1.822
C2-C3: 1.526
C3-C4: 1.525
C4-C5: 1.500
C5=C6: 1.335
C6-C7: 1.508
C7-C8: 1.517
C8-Cl9: 1.786
C7-C2: 1.533
S1-H10: 1.339
C2-H11: 1.090
C3-H12: 1.094
C3-H13: 1.089
C4-H14: 1.094
C4-H15: 1.091
C5-H16: 1.083
C6-H17: 1.084
C7-H18: 1.096
C8-H19: 1.087
C8-H20: 1.086

angle: value (degrees)
S1-C2-C3: 112.4
S1-C2-C7: 114.0
C3-C2-C7: 109.0
C2-C3-C4: 111.9
C3-C4-C5: 112.0
C4-C5-C6: 123.4
C5-C6-C7: 123.4
C6-C7-C8: 109.7
C6-C7-C2: 110.7
C8-C7-C2: 114.5
C7-C8-Cl9: 111.3

**S[C@@H]1CCC=C[C@H]1CCl**

bond: length (Å)
S1-C2: 1.818
C2-C3: 1.523
C3-C4: 1.525
C4-C5: 1.499
C5=C6: 1.333
C6-C7: 1.506
C7-C8: 1.521
C8-Cl9: 1.790
C7-C2: 1.530
S1-H10: 1.340
C2-H11: 1.093
C3-H12: 1.089
C3-H13: 1.094
C4-H14: 1.094
C4-H15: 1.091
C5-H16: 1.083
C6-H17: 1.084
C7-H18: 1.099
C8-H19: 1.087
C8-H20: 1.085

angle: value (degrees)
S1-C2-C3: 112.1
S1-C2-C7: 112.4
C3-C2-C7: 110.7
C2-C3-C4: 110.7
C3-C4-C5: 111.4
C4-C5-C6: 123.0
C5-C6-C7: 124.1
C6-C7-C8: 111.0
C6-C7-C2: 111.3
C8-C7-C2: 113.1
C7-C8-Cl9: 112.1